Reaction enthalpies from bond strengths (calculated, isolated molecules, 298.15 K, bond dissociation enthalpies in kJ/mol, from a machine-learned potential, ±2 kJ/mol)

c1cc(-c2cncs2)ccn1 + ClCl -> Clc1ccncc1 + Clc1cncs1
Broken: C-C in c1cc(-c2cncs2)ccn1 514.5, Cl-Cl in ClCl 242.0
Formed: C-Cl in Clc1ccncc1 401.6, C-Cl in Clc1cncs1 408.3
ΔH = 756.5 - 809.9 = -53.4 kJ/mol